**Conformers of C=C(C)C(=O)/C=C\[C@@H](O)CC(C)=O, computed (gas phase, atoms numbered as in the SMILES, hydrogens last, machine-learned potential, ±0.4 kJ/mol)**

conformer: shape | ΔE (kJ/mol)
1: C1-C2-C4-O5 -168°; C2-C4-C6-C7 -160°; C6-C7-C8-O9 154°; C7-C8-O9-H22 -178°; C7-C8-C10-C11 179°; hydrogen bond O9-H···O13 2.06 Å | 0.00
2: C1-C2-C4-O5 168°; C2-C4-C6-C7 154°; C6-C7-C8-O9 77°; C7-C8-O9-H22 -67°; C7-C8-C10-C11 -63°; hydrogen bond O9-H···O5 1.96 Å | 4.98
3: C1-C2-C4-O5 166°; C2-C4-C6-C7 154°; C6-C7-C8-O9 74°; C7-C8-O9-H22 -68°; C7-C8-C10-C11 63°; hydrogen bond O9-H···O5 1.94 Å | 6.56
4: C1-C2-C4-O5 6°; C2-C4-C6-C7 -163°; C6-C7-C8-O9 157°; C7-C8-O9-H22 -177°; C7-C8-C10-C11 178°; hydrogen bond O9-H···O13 2.06 Å | 7.28
5: C1-C2-C4-O5 9°; C2-C4-C6-C7 -160°; C6-C7-C8-O9 155°; C7-C8-O9-H22 -177°; C7-C8-C10-C11 179°; hydrogen bond O9-H···O13 2.05 Å | 7.37